## Computed proton affinities (isolated molecules, 298.15 K, from a machine-learned potential, ±2 kJ/mol)

### C#CCC(C)NC(C)=O

| ion formed | atom | proton affinity (kJ/mol) |
| --- | --- | --- |
| C#CCC(C)NC(C)=[OH+] | O | 906.6 |

### C#CCC(C)S(C)(=O)=O

| ion formed | atom | proton affinity (kJ/mol) |
| --- | --- | --- |
| C#CCC(C)S(C)(=O)=[OH+] | O | 839.4 |

### C#CCC(C)SC

| ion formed | atom | proton affinity (kJ/mol) |
| --- | --- | --- |
| C#CCC(C)[SH+]C | S | 860.2 |